## Enthalpies of homolysis of N#CCc1ccncn1 (computed, isolated molecules, 298.15 K, machine-learned potential, ±0.02 eV)

| bond | radicals formed | enthalpy of homolysis (eV) |
| --- | --- | --- |
| C-C | [C]#N + [CH2]c1ccncn1 | 4.748 |
| C-C | [CH2]C#N + [c]1ccncn1 | 3.971 |
| C-H | N#C[CH]c1ccncn1 + [H] | 3.731 |
| C-H | N#CCc1[c]cncn1 + [H] | 5.000 |
| C-H | N#CCc1c[c]ncn1 + [H] | 4.656 |
| C-H | N#CCc1ccn[c]n1 + [H] | 4.737 |